## Calculated reaction thermochemistry (isolated molecules, 298.15 K, from a machine-learned potential, ±0.6 kcal/mol)

reaction	type	ΔH (kcal/mol)	Gibbs energy of reaction (kcal/mol)
COC(=O)C1(Cl)CCCS1 + Cl = COC(=O)C1CCCS1 + ClCl	reverse of the chlorination of a saturated carbon	26.7	26.1
CO + O=C(O)C1CCCS1 = COC(=O)C1CCCS1 + O	reverse of the hydrolysis of the C(=O)-O bond	-5.2	-4.1
CC1CCCS1 + COC=O = COC(=O)C1CCCS1 + C	reverse of the exchange of groups with methane	-8.5	-6.3
O=C(OCCl)C1CCCS1 + Cl = COC(=O)C1CCCS1 + ClCl	reverse of the chlorination of a saturated carbon	28.2	27.5
COC(=O)C1CCCS1=O + O = COC(=O)C1CCCS1 + OO	reverse of the oxidation of the sulfur atom with hydrogen peroxide	50.7	49.4
CC(=O)C1(C)CCC(Cl)C1 + Cl = CC(=O)C1(C)CCCC1 + ClCl	reverse of the chlorination of a saturated carbon	31.4	30.8
CC(O)(O)C1(C)CCCC1 = CC(=O)C1(C)CCCC1 + O	reverse of the hydration of the carbonyl group	4.9	-7.6
CC(O)(C#N)C1(C)CCCC1 = CC(=O)C1(C)CCCC1 + C#N	reverse of the addition of hydrogen cyanide to the carbonyl group	11.6	-0.6
CC1(C(=O)CCl)CCCC1 + Cl = CC(=O)C1(C)CCCC1 + ClCl	reverse of the chlorination of a saturated carbon	23.9	23.3
COC(C)(O)C1(C)CCCC1 = CC(=O)C1(C)CCCC1 + CO	reverse of the addition of methanol to the carbonyl group	8.3	-5.9
CC + CC1(C=O)CCCC1 = CC(=O)C1(C)CCCC1 + C	reverse of the exchange of groups with methane	-8.7	-7.7
CC(=NO)C1(C)CCCC1 + O = CC(=O)C1(C)CCCC1 + NO	reverse of the oxime formation	10.9	9.2
CC1(C)CCCC1 + CC=O = CC(=O)C1(C)CCCC1 + C	reverse of the exchange of groups with methane	-8.6	-6.5
C=[N+]=[N-] + CCS = [N-]=[N+]=CCS + C	reverse of the exchange of groups with methane	-2.2	-1.2
[N-]=[N+]=CC(S)Cl + Cl = [N-]=[N+]=CCS + ClCl	reverse of the chlorination of a saturated carbon	27.3	26.6
OCCS + N#N = [N-]=[N+]=CCS + O	reverse of the exchange of diazo nitrogen for water	59.4	58.0
CC=[N+]=[N-] + CS = [N-]=[N+]=CCS + C	reverse of the exchange of groups with methane	-3.2	-0.8
CCC(OC=N)B(O)O = C=CC(OC=N)B(O)O + [H][H]	reverse of the hydrogenation of the C=C bond	32.7	23.4
C=CC(OCN)B(O)O = C=CC(OC=N)B(O)O + [H][H]	reverse of the hydrogenation of the C=N bond	16.0	7.4
C=C + CC(OC=N)B(O)O = C=CC(OC=N)B(O)O + C	reverse of the exchange of groups with methane	-4.4	-3.6
CC(Cl)C(OC=N)B(O)O = C=CC(OC=N)B(O)O + Cl	reverse of the addition of hydrogen chloride to the C=C bond	17.5	6.5
CC(Br)C(OC=N)B(O)O = C=CC(OC=N)B(O)O + Br	reverse of the addition of hydrogen bromide to the C=C bond	21.4	9.6
CC(O)C(OC=N)B(O)O = C=CC(OC=N)B(O)O + O	reverse of the addition of water to the C=C bond	15.2	2.6
N=COC(B(O)O)C1CC=CCC1 = C=CC(OC=N)B(O)O + C=CC=C	reverse of the Diels-Alder reaction with 1,3-butadiene	40.0	24.9
C=CC(Cl)(OC=N)B(O)O + Cl = C=CC(OC=N)B(O)O + ClCl	reverse of the chlorination of a saturated carbon	31.5	30.1
CCn1ccc(=O)cc1 = C=Cn1ccc(=O)cc1 + [H][H]	reverse of the hydrogenation of the C=C bond	29.3	20.9
CC(Br)n1ccc(=O)cc1 = C=Cn1ccc(=O)cc1 + Br	reverse of the addition of hydrogen bromide to the C=C bond	16.1	5.3
O=c1ccn(C2CC=CCC2)cc1 = C=Cn1ccc(=O)cc1 + C=CC=C	reverse of the Diels-Alder reaction with 1,3-butadiene	39.1	24.2
C=Cn1ccc(=O)c([N+](=O)[O-])c1 + O = C=Cn1ccc(=O)cc1 + O[N+](=O)[O-]	reverse of the nitration of the aromatic ring with nitric acid	23.5	22.2
O=c1ccn(CCO)cc1 = C=Cn1ccc(=O)cc1 + O	reverse of the addition of water to the C=C bond	7.5	-3.5
CC(Cl)n1ccc(=O)cc1 = C=Cn1ccc(=O)cc1 + Cl	reverse of the addition of hydrogen chloride to the C=C bond	14.2	3.5
O=c1ccn(CCBr)cc1 = C=Cn1ccc(=O)cc1 + Br	reverse of the addition of hydrogen bromide to the C=C bond	14.1	3.7
COC(=O)C(Cl)C(O)OC + Cl = COC(=O)CC(O)OC + ClCl	reverse of the chlorination of a saturated carbon	24.4	23.9
COC(=O)CC(O)OCCl + Cl = COC(=O)CC(O)OC + ClCl	reverse of the chlorination of a saturated carbon	29.0	29.0
CCC(O)OC + COC=O = COC(=O)CC(O)OC + C	reverse of the exchange of groups with methane	-10.9	-8.2
COC=CC(=O)OC + O = COC(=O)CC(O)OC	reverse of the loss of water	-13.4	-1.9
CO + COC(O)CC(=O)O = COC(=O)CC(O)OC + O	reverse of the hydrolysis of the C(=O)-O bond	-5.3	-3.9
CCC(=O)OC + COCO = COC(=O)CC(O)OC + C	reverse of the exchange of groups with methane	-9.4	-6.3
COC(=O)CC(=O)OC + [H][H] = COC(=O)CC(O)OC	reverse of the loss of hydrogen from the alcohol	-6.1	3.4
O=[N+]([O-])c1ccc([N+](=O)[O-])nc1 + O = O=[N+]([O-])c1cccnc1 + O[N+](=O)[O-]	reverse of the nitration of the aromatic ring with nitric acid	25.6	24.4
O=[N+]([O-])c1cccnc1[N+](=O)[O-] + O = O=[N+]([O-])c1cccnc1 + O[N+](=O)[O-]	reverse of the nitration of the aromatic ring with nitric acid	19.2	17.8
O=[N+]([O-])c1cncc(Cl)c1 + Cl = O=[N+]([O-])c1cccnc1 + ClCl	reverse of the chlorination of the aromatic ring	27.0	26.5
Nc1cccnc1 + 2 O = O=[N+]([O-])c1cccnc1 + 3 [H][H]	reverse of the reduction of the nitro group with hydrogen	111.2	107.9
O=[N+]([O-])c1cnccc1Cl + Cl = O=[N+]([O-])c1cccnc1 + ClCl	reverse of the chlorination of the aromatic ring	22.5	22.0
CC + COC(C)CCN = COC(C)(C)CCN + C	reverse of the exchange of groups with methane	-5.4	-3.2
COC(C)(CCl)CCN + Cl = COC(C)(C)CCN + ClCl	reverse of the chlorination of a saturated carbon	27.0	27.1
CC(C)(CCN)OCCl + Cl = COC(C)(C)CCN + ClCl	reverse of the chlorination of a saturated carbon	30.8	30.8